A relaxed molecule, computed positions (pm). Atoms in the order of the SMILES, hydrogens last

**OCC[C@H]1CC[C@H]1[C@@H]1CO1**

24
OCC[C@H]1CC[C@H]1[C@@H]1CO1
O -233.4 -107.9 17.3
C -142.2 -207.8 59.0
C 3.6 -168.0 41.1
C 35.1 -31.9 99.8
C 181.6 16.3 108.1
C 131.3 159.6 79.4
C 1.9 97.7 20.6
C 14.2 82.9 -128.0
C -69.8 159.5 -219.9
O -95.4 20.2 -197.3
H -204.9 -74.2 -68.6
H -162.8 -223.9 164.8
H -161.4 -302.2 6.9
H 30.3 -170.2 -64.8
H 65.7 -243.7 90.3
H -11.0 -23.2 198.5
H 240.7 -22.7 25.2
H 235.6 -1.3 200.9
H 110.6 213.9 171.3
H 191.0 222.5 13.5
H -92.9 145.3 44.9
H 110.8 50.0 -165.0
H -34.3 182.7 -319.4
H -144.4 226.3 -178.6